Calculated conformers (gas phase, atoms numbered as in the SMILES, hydrogens last, machine-learned potential, ±0.1 kcal/mol)

F[C@@H]1[C@@H](OCOC[C@@H]2CCCCN2)[C@H]1O[C@H]1C[C@H]2NCC[C@@H]2CS1

conformer  shape                                                                                                                                                                               energy above the lowest (kcal/mol)
1          C2-C3-O4-C5 175°; C3-O4-C5-O6 -168°; O4-C5-O6-C7 64°; C5-O6-C7-C8 159°; O6-C7-C8-C9 -68°; C7 on C8 equatorial; O15 on C16 equatorial; N19 on C18 equatorial; C21 on C22 equatorial  0.00
2          C2-C3-O4-C5 146°; C3-O4-C5-O6 64°; O4-C5-O6-C7 66°; C5-O6-C7-C8 173°; O6-C7-C8-C9 63°; C7 on C8 equatorial; O15 on C16 equatorial; N19 on C18 equatorial; C21 on C22 equatorial     1.78
3          C2-C3-O4-C5 148°; C3-O4-C5-O6 -180°; O4-C5-O6-C7 73°; C5-O6-C7-C8 84°; O6-C7-C8-C9 177°                                                                                             2.06
4          C2-C3-O4-C5 167°; C3-O4-C5-O6 67°; O4-C5-O6-C7 64°; C5-O6-C7-C8 79°; O6-C7-C8-C9 47°; C7 on C8 equatorial; O15 on C16 equatorial; N19 on C18 equatorial; C21 on C22 equatorial      2.38
5          C2-C3-O4-C5 -9°; C3-O4-C5-O6 -64°; O4-C5-O6-C7 -65°; C5-O6-C7-C8 -172°; O6-C7-C8-C9 -178°                                                                                           2.54

F[C@@H]1[C@@H](OCOC[C@H]2CCCCN2)[C@@H]1O[C@@H]1C[C@@H]2NCC[C@@H]2CS1

conformer  shape                                                                                                                        energy above the lowest (kcal/mol)
1          C2-C3-O4-C5 141°; C3-O4-C5-O6 59°; O4-C5-O6-C7 69°; C5-O6-C7-C8 -173°; O6-C7-C8-C9 60°                                       0.00
2          C2-C3-O4-C5 141°; C3-O4-C5-O6 64°; O4-C5-O6-C7 90°; C5-O6-C7-C8 -94°; O6-C7-C8-C9 -53°; hydrogen bond N13-H···O4 2.09 Å      0.68
3          C2-C3-O4-C5 -81°; C3-O4-C5-O6 -56°; O4-C5-O6-C7 -59°; C5-O6-C7-C8 162°; O6-C7-C8-C9 -174°; hydrogen bond N19-H···N13 2.26 Å  1.75
4          C2-C3-O4-C5 137°; C3-O4-C5-O6 60°; O4-C5-O6-C7 -176°; C5-O6-C7-C8 173°; O6-C7-C8-C9 56°                                      2.43
5          C2-C3-O4-C5 -80°; C3-O4-C5-O6 74°; O4-C5-O6-C7 69°; C5-O6-C7-C8 178°; O6-C7-C8-C9 179°; hydrogen bond N19-H···O15 2.16 Å     4.60